Calculated positions (Å) and forces (eV/Å, ±0.009), one bond to hydrogen stretched or pressed. Atoms in the order of the SMILES, hydrogens last

molecule	bond	relaxed length (Å)	length (Å)	force on H, away from its neighbour (eV/Å)	energy above the relaxed shape (eV)
CN(/C=C/Br)CB(O)O	C1–H12	1.088	0.957	6.454	0.370

CN(/C=C/Br)CB(O)O:

atom	x (Å)	y (Å)	z (Å)	Fx (eV/Å)	Fy (eV/Å)	Fz (eV/Å)
C1	-1.702	1.062	0.145	2.290	-1.995	-5.314
N2	-0.262	0.951	0.259	0.088	-0.045	-0.126
C3	0.241	0.526	1.462	-0.055	0.034	-0.009
C4	1.415	-0.099	1.666	0.046	-0.024	-0.011
Br5	2.012	-0.453	3.419	-0.005	0.001	-0.001
C6	0.415	0.545	-0.967	-0.010	-0.012	-0.005
B7	0.237	-0.986	-1.367	0.011	0.041	0.009
O8	-0.043	-1.970	-0.470	-0.003	-0.014	-0.023
O9	0.367	-1.307	-2.681	-0.002	-0.009	0.000
H10	-2.176	0.106	-0.108	0.038	-0.010	-0.098
H11	-1.947	1.786	-0.630	0.030	-0.054	-0.085
H12	-2.065	1.372	0.975	-2.424	2.085	5.606
H13	-0.381	0.761	2.317	-0.005	-0.002	0.006
H14	2.123	-0.371	0.900	-0.024	0.010	0.023
H15	1.478	0.785	-0.875	0.020	0.002	0.001
H16	0.043	1.173	-1.778	0.004	-0.008	0.017
H17	0.003	-1.669	0.442	0.007	0.007	0.018
H18	0.291	-2.253	-2.825	-0.004	-0.005	-0.008